Calculated electron affinities of radicals (gas phase, 298.15 K, ±2 kJ/mol)

radical: anion | electron affinity (kJ/mol)
- CC(=O)OCNC(=O)[CH]Cc1ccccc1: CC(=O)OCNC(=O)[CH-]Cc1ccccc1 | 189
- CC(=O)OCNC(=O)[CH]Cl: CC(=O)OCNC(=O)[CH-]Cl | 193
- CC(=O)OCNC(=O)[CH]CO: CC(=O)OCNC(=O)[CH-]CO | 200
- [CH2]C(=O)OCNC(=O)CCc1ccccc1: [CH2-]C(=O)OCNC(=O)CCc1ccccc1 | 215
- [CH2]C(=O)OCNC(=O)CCl: [CH2-]C(=O)OCNC(=O)CCl | 217
- [CH2]C(=O)OCNC(=O)CCO: [CH2-]C(=O)OCNC(=O)CCO | 238
- CC(=O)OC[N]C(=O)CCc1ccccc1: CC(=O)OC[N-]C(=O)CCc1ccccc1 | 308
- CC(=O)OC[N]C(=O)CCl: CC(=O)OC[N-]C(=O)CCl | 327
- CC(=O)OC[N]C(=O)CCO: CC(=O)OC[N-]C(=O)CCO | 331